Calculated conformers (isolated molecules, atoms numbered as in the SMILES, hydrogens last, ±0.1 kcal/mol):

N[C@H](CO)c1ccc2n[nH]nc2c1O:

conformer: shape | ΔE (kcal/mol)
1: H15-N1-C2-C3 -166°; N1-C2-C3-O4 57°; C2-C3-O4-H20 78°; N1-C2-C5-C6 -147°; C12-C13-O14-H24 167°; hydrogen bond O14-H···N1 1.80 Å | 0.00
2: H15-N1-C2-C3 78°; N1-C2-C3-O4 55°; C2-C3-O4-H20 -41°; N1-C2-C5-C6 -130°; C12-C13-O14-H24 -1°; hydrogen bond O4-H···N1 2.20 Å | 2.14
3: H15-N1-C2-C3 -175°; N1-C2-C3-O4 170°; C2-C3-O4-H20 159°; N1-C2-C5-C6 -143°; C12-C13-O14-H24 166°; hydrogen bond O14-H···N1 1.83 Å | 2.75
4: H15-N1-C2-C3 -164°; N1-C2-C3-O4 55°; C2-C3-O4-H20 -40°; N1-C2-C5-C6 58°; C12-C13-O14-H24 0°; hydrogen bond O4-H···N1 2.19 Å | 2.97
5: H15-N1-C2-C3 -168°; N1-C2-C3-O4 61°; C2-C3-O4-H20 74°; N1-C2-C5-C6 30°; C12-C13-O14-H24 -2° | 3.33

NCc1ccc2nc(C(=O)O)[nH]c2c1:

1: H15-N1-C2-C3 -171°; N1-C2-C3-C4 -157°; N7-C8-C9-O10 -180°; C8-C9-O11-H21 0°; hydrogen bond O11-H···N7 2.14 Å | 0.00
2: H15-N1-C2-C3 -176°; N1-C2-C3-C4 45°; N7-C8-C9-O10 180°; C8-C9-O11-H21 0°; hydrogen bond O11-H···N7 2.15 Å | 0.40
3: H15-N1-C2-C3 -56°; N1-C2-C3-C4 -77°; N7-C8-C9-O10 180°; C8-C9-O11-H21 0°; hydrogen bond O11-H···N7 2.15 Å | 0.57
4: H15-N1-C2-C3 -56°; N1-C2-C3-C4 -76°; N7-C8-C9-O10 180°; C8-C9-O11-H21 -180° | 3.19
5: H15-N1-C2-C3 -65°; N1-C2-C3-C4 -49°; N7-C8-C9-O10 180°; C8-C9-O11-H21 180° | 3.19